# Isomers, calculated (gas phase, 298.15 K)

## C11H14N4OS3 (±1.2 kJ/mol)

{"isomer": "CC(C)NCS/C=C/Sc1ncc2nnoc2c1S", "enthalpy_above_the_lowest_of_these_kj_per_mol": 4}
{"isomer": "CC(C)NCS/C=C\\Sc1ncc2nnoc2c1S", "enthalpy_above_the_lowest_of_these_kj_per_mol": 0}

## C19H24N2O2 (±1.4 kJ/mol)

{"isomer": "OCC[C@H]1CC[C@H]2CC[C@@H]2C[C@@H]1Oc1ccc2cnncc2c1", "enthalpy_above_the_lowest_of_these_kj_per_mol": 6}
{"isomer": "OCC[C@H]1CC[C@H]2CC[C@H]2C[C@H]1Oc1ccc2cnncc2c1", "enthalpy_above_the_lowest_of_these_kj_per_mol": 5}
{"isomer": "OCC[C@H]1CC[C@H]2CC[C@H]2C[C@@H]1Oc1ccc2cnncc2c1", "enthalpy_above_the_lowest_of_these_kj_per_mol": 3}
{"isomer": "OCC[C@H]1CC[C@H]2CC[C@@H]2C[C@H]1Oc1ccc2cnncc2c1", "enthalpy_above_the_lowest_of_these_kj_per_mol": 0}

## C13H13NO (±3 kJ/mol)

{"isomer": "N#CC/C=C(\\Oc1ccccc1)C1CC1", "enthalpy_above_the_lowest_of_these_kj_per_mol": 156}
{"isomer": "COc1ccc(/C(=C\\C#N)C2CC2)cc1", "enthalpy_above_the_lowest_of_these_kj_per_mol": 153}
{"isomer": "N#Cc1ccc(/C(=C\\CO)C2CC2)cc1", "enthalpy_above_the_lowest_of_these_kj_per_mol": 140}
{"isomer": "c1coc([C@H]2CC[C@@H]2c2ccncc2)c1", "enthalpy_above_the_lowest_of_these_kj_per_mol": 107}
{"isomer": "N#Cc1ccc([C@H]2CC[C@@H](C=O)C2)cc1", "enthalpy_above_the_lowest_of_these_kj_per_mol": 0}

## C2H6BNO2 (±1.2 kJ/mol)

{"isomer": "C=NCB(O)O", "enthalpy_above_the_lowest_of_these_kj_per_mol": 9}
{"isomer": "C/N=C/B(O)O", "enthalpy_above_the_lowest_of_these_kj_per_mol": 0}

## C6H14N2O (±1.7 kJ/mol)

{"isomer": "CC[C@H](CN(C)C)N=O", "enthalpy_above_the_lowest_of_these_kj_per_mol": 344}
{"isomer": "CN(C)N1CC[C@H](O)C1", "enthalpy_above_the_lowest_of_these_kj_per_mol": 242}
{"isomer": "CC[C@H]1CN(N)CCO1", "enthalpy_above_the_lowest_of_these_kj_per_mol": 209}
{"isomer": "CN(C)[C@H]1OCC[C@@H]1N", "enthalpy_above_the_lowest_of_these_kj_per_mol": 159}
{"isomer": "CN(C)[C@H]1C[C@@H](N)CO1", "enthalpy_above_the_lowest_of_these_kj_per_mol": 159}
{"isomer": "CCC/N=C(\\CN)OC", "enthalpy_above_the_lowest_of_these_kj_per_mol": 152}
{"isomer": "OCCN1CCCNC1", "enthalpy_above_the_lowest_of_these_kj_per_mol": 144}
{"isomer": "CCO[C@]1(N)CCCN1", "enthalpy_above_the_lowest_of_these_kj_per_mol": 102}
{"isomer": "NC[C@H]1CCC[C@@H](O)N1", "enthalpy_above_the_lowest_of_these_kj_per_mol": 76}
{"isomer": "CC(=O)NC[C@H](C)CN", "enthalpy_above_the_lowest_of_these_kj_per_mol": 28}
{"isomer": "CCNC(=O)[C@H](N)CC", "enthalpy_above_the_lowest_of_these_kj_per_mol": 27}
{"isomer": "CCNC(=O)NC(C)C", "enthalpy_above_the_lowest_of_these_kj_per_mol": 0}

## C4H5F2N5O (±0.9 kJ/mol)

{"isomer": "O/N=C(/Cn1ncnn1)C(F)F", "enthalpy_above_the_lowest_of_these_kj_per_mol": 8}
{"isomer": "O/N=C(\\Cn1ncnn1)C(F)F", "enthalpy_above_the_lowest_of_these_kj_per_mol": 0}

## C7H11ClO (±1.7 kJ/mol)

{"isomer": "Cl[C@H](C[C@@H]1CO1)C1CC1", "enthalpy_above_the_lowest_of_these_kj_per_mol": 134}
{"isomer": "C=C[C@H](C)O/C=C\\CCl", "enthalpy_above_the_lowest_of_these_kj_per_mol": 87}
{"isomer": "C=CO[C@H](Cl)/C=C/CC", "enthalpy_above_the_lowest_of_these_kj_per_mol": 84}
{"isomer": "C=C(C)C[C@H](Cl)CC=O", "enthalpy_above_the_lowest_of_these_kj_per_mol": 9}
{"isomer": "C=CCC[C@H](Cl)C(C)=O", "enthalpy_above_the_lowest_of_these_kj_per_mol": 0}

## C15H18BrN3O4S (±1.4 kJ/mol)

{"isomer": "C=C[C@H]1C[C@H]([C@H](Br)NC(=O)c2snc(C(C)=O)c2C(=O)NO)[C@@H]1C", "enthalpy_above_the_lowest_of_these_kj_per_mol": 3}
{"isomer": "C=C[C@H]1C[C@H]([C@H](Br)NC(=O)c2snc(C(C)=O)c2C(=O)NO)[C@H]1C", "enthalpy_above_the_lowest_of_these_kj_per_mol": 1}
{"isomer": "C=C[C@H]1C[C@H]([C@@H](Br)NC(=O)c2snc(C(C)=O)c2C(=O)NO)[C@H]1C", "enthalpy_above_the_lowest_of_these_kj_per_mol": 1}
{"isomer": "C=C[C@H]1C[C@H]([C@@H](Br)NC(=O)c2snc(C(C)=O)c2C(=O)NO)[C@@H]1C", "enthalpy_above_the_lowest_of_these_kj_per_mol": 0}